## Reaction enthalpies from bond strengths, calculated (gas phase, 298.15 K, bond dissociation enthalpies in kJ/mol, ±2 kJ/mol)

NC(=O)n1ccc(=O)cc1 + N -> NN + O=Cn1ccc(=O)cc1; broken N-C in NC(=O)n1ccc(=O)cc1 414, N-H in N 449; formed N-N in NN 274, C-H in O=Cn1ccc(=O)cc1 403; ΔH 863 - 677 = 186 kJ/mol

O=c1cc[nH]cc1 + C -> Cn1ccc(=O)cc1 + [H][H]; broken N-H in O=c1cc[nH]cc1 381, C-H in C 438; formed N-C in Cn1ccc(=O)cc1 313, H-H in [H][H] 435; ΔH 819 - 748 = 71 kJ/mol

O=c1ccn(-c2ccc(C(F)(F)F)cc2)cc1 + F -> Fc1ccc(C(F)(F)F)cc1 + O=c1cc[nH]cc1; broken C-N in O=c1ccn(-c2ccc(C(F)(F)F)cc2)cc1 374, F-H in F 570; formed C-F in Fc1ccc(C(F)(F)F)cc1 530, N-H in O=c1cc[nH]cc1 381; ΔH 944 - 911 = 33 kJ/mol